Bond lengths and angles of C[C@H]1[C@H]2C[C@@H](S)CC[C@H]2C[C@H]1N, computed (gas phase, atoms numbered as in the SMILES, hydrogens last)

| bond | length (Å) |
| --- | --- |
| C1-C2 | 1.519 |
| C2-C3 | 1.535 |
| C3-C4 | 1.531 |
| C4-C5 | 1.523 |
| C5-S6 | 1.818 |
| C5-C7 | 1.523 |
| C7-C8 | 1.527 |
| C8-C9 | 1.524 |
| C9-C10 | 1.536 |
| C10-C11 | 1.542 |
| C11-N12 | 1.468 |
| C11-C2 | 1.550 |
| C9-C3 | 1.534 |

| angle | value (degrees) |
| --- | --- |
| C1-C2-C3 | 115.9 |
| C1-C2-C11 | 115.2 |
| C3-C2-C11 | 105.0 |
| C2-C3-C4 | 113.5 |
| C2-C3-C9 | 101.7 |
| C4-C3-C9 | 112.2 |
| C3-C4-C5 | 111.4 |
| C4-C5-S6 | 112.0 |
| C4-C5-C7 | 110.8 |
| S6-C5-C7 | 112.2 |
| C5-C7-C8 | 110.6 |
| C7-C8-C9 | 112.8 |
| C8-C9-C10 | 115.2 |
| C8-C9-C3 | 114.2 |